# Molecules in contact (calculated, gas phase, best geometry found, against the relaxed molecules far apart, from a machine-learned potential, ±0.1 kcal/mol)

{"pair": "FF with O=CC=O", "energy_gained_on_contact_kcal_per_mol": 1.2}
{"pair": "N#CCN=C=S with CC", "energy_gained_on_contact_kcal_per_mol": 1.9}
{"pair": "FCCl with Br", "energy_gained_on_contact_kcal_per_mol": 2.6}
{"pair": "CBN(C)C with CBr", "energy_gained_on_contact_kcal_per_mol": 3.4}
{"pair": "C#CC/C=C/C with CBr", "energy_gained_on_contact_kcal_per_mol": 3.4}
{"pair": "COCCSC with C1CO1", "energy_gained_on_contact_kcal_per_mol": 4.2}
{"pair": "[SiH3][C@@H]1CS1 with CC(C)=O", "energy_gained_on_contact_kcal_per_mol": 4.3}
{"pair": "C[C@@H](Br)CC=O with C1CO1", "energy_gained_on_contact_kcal_per_mol": 4.4}
{"pair": "CC[C@@H]1CN1 with CN(C)C", "energy_gained_on_contact_kcal_per_mol": 5.2}
{"pair": "CC(=O)OCBr with ClC(Cl)Cl", "energy_gained_on_contact_kcal_per_mol": 5.7}
{"pair": "CSC with c1ccc2[nH]ccc2c1", "energy_gained_on_contact_kcal_per_mol": 6.4}
{"pair": "C/N=C/CF with O=c1cccc[nH]1", "energy_gained_on_contact_kcal_per_mol": 8.9}